# Conformers of O=C(O)CCO/C=C\c1ccc(Cl)cc1 (calculated, gas phase, atoms numbered as in the SMILES, hydrogens last, from a machine-learned potential, ±0.4 kJ/mol)

conformer: shape | ΔE (kJ/mol)
1: O1-C2-O3-H16 0°; O1-C2-C4-C5 33°; C2-C4-C5-O6 69°; C4-C5-O6-C7 -168°; C5-O6-C7-C8 -169° | 0.00
2: O1-C2-O3-H16 0°; O1-C2-C4-C5 -2°; C2-C4-C5-O6 179°; C4-C5-O6-C7 180°; C5-O6-C7-C8 -177° | 0.43
3: O1-C2-O3-H16 0°; O1-C2-C4-C5 -27°; C2-C4-C5-O6 -65°; C4-C5-O6-C7 -77°; C5-O6-C7-C8 156° | 0.46
4: O1-C2-O3-H16 -1°; O1-C2-C4-C5 43°; C2-C4-C5-O6 60°; C4-C5-O6-C7 76°; C5-O6-C7-C8 -148° | 0.74
5: O1-C2-O3-H16 -1°; O1-C2-C4-C5 -21°; C2-C4-C5-O6 -66°; C4-C5-O6-C7 -169°; C5-O6-C7-C8 -161° | 1.41